Computed bonds broken and formed (isolated molecules, 298.15 K, bond dissociation enthalpies in kJ/mol, ±2 kJ/mol):

COC(=O)c1ccncc1C + ClCl (chlorine) -> COC(=O)c1c(C)cncc1Cl + Cl (hydrogen chloride); broken C-H in COC(=O)c1ccncc1C 475.6, Cl-Cl in ClCl (chlorine) 242.0; formed C-Cl in COC(=O)c1c(C)cncc1Cl 392.3, H-Cl in Cl (hydrogen chloride) 431.1; ΔH 717.6 - 823.4 = -105.8 kJ/mol

COC(=O)c1ccncc1C(=O)OC + N (ammonia) -> COC(=O)c1cnccc1N + COC=O (methyl formate); broken C-C in COC(=O)c1ccncc1C(=O)OC 426.7, N-H in N (ammonia) 448.6; formed C-N in COC(=O)c1cnccc1N 466.7, C-H in COC=O (methyl formate) 415.9; ΔH 875.3 - 882.6 = -7.3 kJ/mol